## Computed isomers (isolated molecules, 298.15 K, ±0.3 kcal/mol)

### C13H20BFN2O6S

isomer	ΔH relative to the lowest isomer listed (kcal/mol)
O=C[C@@]1(NC(=O)NC2(C(=O)O)CCCCC2)CSC[C@@]1(F)B(O)O	0.0
O=C[C@@]1(NC(=O)NC2(C(=O)O)CCCCC2)CSC[C@]1(F)B(O)O	1.8

### C7H18O4SSi

isomer	ΔH relative to the lowest isomer listed (kcal/mol)
C[Si](C)(C)C[C@@H](O)[C@H](O)S(C)(=O)=O	0.0
C[Si](C)(C)C[C@@H](O)[C@@H](O)S(C)(=O)=O	1.6